Reaction enthalpies from bond strengths (calculated, gas phase, 298.15 K, bond dissociation enthalpies in kJ/mol, ±2 kJ/mol)

CC(=O)c1ccc(C(=O)O)nn1 + hydrogen sulfide, S -> CC(=O)c1ccc(S)nn1 + formic acid, O=CO: ΔH 34 kJ/mol
  broken: C-C in CC(=O)c1ccc(C(=O)O)nn1 430, S-H in hydrogen sulfide, S 380
  formed: C-S in CC(=O)c1ccc(S)nn1 364, C-H in formic acid, O=CO 412

CC(=O)c1ccc(CN)nn1 + chlorine, ClCl -> hydrogen chloride, Cl + CC(=O)c1nnc(CN)cc1Cl: ΔH -99 kJ/mol
  broken: H-C in CC(=O)c1ccc(CN)nn1 474, Cl-Cl in chlorine, ClCl 242
  formed: H-Cl in hydrogen chloride, Cl 431, C-Cl in CC(=O)c1nnc(CN)cc1Cl 384

CC(=O)c1ccc(CO)nn1 + ammonia, N -> acetamide, CC(N)=O + OCc1cccnn1: ΔH -19 kJ/mol
  broken: C-C in CC(=O)c1ccc(CO)nn1 400, N-H in ammonia, N 449
  formed: C-N in acetamide, CC(N)=O 410, C-H in OCc1cccnn1 458